Bond strengths (computed, isolated molecules, 298.15 K, machine-learned potential, ±2 kJ/mol):

CCCC(=O)OCSC

bond,radicals formed,bond dissociation enthalpy (kJ/mol)
C-S,[CH2]OC(=O)CCC + C[S],301
C-S,CCCC(=O)OC[S] + [CH3],308
C-O,CCCC([O])=O + [CH2]SC,338
C-C,[CH2]C + [CH2]C(=O)OCSC,359
C-C,[CH3] + [CH2]CC(=O)OCSC,376
C-C,[CH2]CC + CSCO[C]=O,392
C-H,CC[CH]C(=O)OCSC + [H],394
C-H,CCCC(=O)O[CH]SC + [H],396
C-H,[CH2]SCOC(=O)CCC + [H],396
C-O,CCC[C]=O + CSC[O],407
C-H,C[CH]CC(=O)OCSC + [H],417
C-H,[CH2]CCC(=O)OCSC + [H],425

CCCC(=O)OC[N+](=O)[O-]

bond,radicals formed,bond dissociation enthalpy (kJ/mol)
C-N,[CH2]OC(=O)CCC + O=[N+][O-],248
C-C,[CH2]C + [CH2]C(=O)OC[N+](=O)[O-],360
C-O,CCCC([O])=O + [CH2][N+](=O)[O-],368
C-C,[CH3] + [CH2]CC(=O)OC[N+](=O)[O-],377
C-H,CC[CH]C(=O)OC[N+](=O)[O-] + [H],393
C-C,[CH2]CC + O=[C]OC[N+](=O)[O-],410
C-H,CCCC(=O)O[CH][N+](=O)[O-] + [H],416
C-O,CCC[C]=O + [O]C[N+](=O)[O-],417
C-H,C[CH]CC(=O)OC[N+](=O)[O-] + [H],417
C-H,[CH2]CCC(=O)OC[N+](=O)[O-] + [H],426

CCCC(=O)OCc1ccccc1

bond,radicals formed,bond dissociation enthalpy (kJ/mol)
C-O,CCCC([O])=O + [CH2]c1ccccc1,320
C-C,[CH2]C + [CH2]C(=O)OCc1ccccc1,359
C-H,CCCC(=O)O[CH]c1ccccc1 + [H],363
C-C,[CH3] + [CH2]CC(=O)OCc1ccccc1,376
C-C,[CH2]CC + O=[C]OCc1ccccc1,392
C-H,CC[CH]C(=O)OCc1ccccc1 + [H],395
C-H,C[CH]CC(=O)OCc1ccccc1 + [H],415
C-O,CCC[C]=O + [O]Cc1ccccc1,419
C-C,[CH2]OC(=O)CCC + [c]1ccccc1,426
C-H,[CH2]CCC(=O)OCc1ccccc1 + [H],427
C-H,CCCC(=O)OCc1c[c]ccc1 + [H],472
C-H,CCCC(=O)OCc1cc[c]cc1 + [H],472
C-H,CCCC(=O)OCc1[c]cccc1 + [H],472

CCCOC(=O)CBr

bond,radicals formed,bond dissociation enthalpy (kJ/mol)
C-Br,[CH2]C(=O)OCCC + [Br],266
C-C,CCCO[C]=O + [CH2]Br,373
C-C,[CH2]C + [CH2]OC(=O)CBr,377
C-O,[CH2]CC + [O]C(=O)CBr,380
C-C,[CH3] + [CH2]COC(=O)CBr,381
C-H,CCCOC(=O)[CH]Br + [H],391
C-O,CCC[O] + O=[C]CBr,411
C-H,CC[CH]OC(=O)CBr + [H],412
C-H,C[CH]COC(=O)CBr + [H],415
C-H,[CH2]CCOC(=O)CBr + [H],426

CCCOC(=O)CC

bond,radicals formed,bond dissociation enthalpy (kJ/mol)
C-C,[CH2]C(=O)OCCC + [CH3],363
C-C,[CH2]C + [CH2]OC(=O)CC,373
C-O,[CH2]CC + CCC([O])=O,375
C-C,[CH3] + [CH2]COC(=O)CC,380
C-C,CCCO[C]=O + [CH2]C,389
C-H,C[CH]C(=O)OCCC + [H],392
C-H,CC[CH]OC(=O)CC + [H],411
C-H,C[CH]COC(=O)CC + [H],416
C-O,CCC[O] + CC[C]=O,418
C-H,[CH2]CCOC(=O)CC + [H],426
C-H,[CH2]CC(=O)OCCC + [H],426

CCCOC(=O)CC(=O)OC

bond,radicals formed,bond dissociation enthalpy (kJ/mol)
C-C,CCCO[C]=O + [CH2]C(=O)OC,366
C-C,[CH2]C(=O)OCCC + CO[C]=O,369
C-O,CCCOC(=O)CC([O])=O + [CH3],372
C-C,[CH2]C + [CH2]OC(=O)CC(=O)OC,378
C-C,[CH3] + [CH2]COC(=O)CC(=O)OC,382
C-O,[CH2]CC + COC(=O)CC([O])=O,384
C-H,CCCOC(=O)[CH]C(=O)OC + [H],405
C-H,CC[CH]OC(=O)CC(=O)OC + [H],415
C-H,C[CH]COC(=O)CC(=O)OC + [H],415
C-H,[CH2]OC(=O)CC(=O)OCCC + [H],418
C-O,CCCOC(=O)C[C]=O + C[O],421
C-O,CCC[O] + COC(=O)C[C]=O,422
C-H,[CH2]CCOC(=O)CC(=O)OC + [H],427